## Conformers of COCOC(=O)[C@@H](N)C1CC1 (calculated, gas phase, atoms numbered as in the SMILES, hydrogens last, from a machine-learned potential, ±0.1 kcal/mol)

| conformer | shape | energy above the lowest (kcal/mol) |
| --- | --- | --- |
| 1 | C1-O2-C3-O4 72°; O2-C3-O4-C5 -102°; C3-O4-C5-O6 -5°; O4-C5-C7-N8 146°; C5-C7-N8-H18 45° | 0.00 |
| 2 | C1-O2-C3-O4 -71°; O2-C3-O4-C5 180°; C3-O4-C5-O6 -2°; O4-C5-C7-N8 146°; C5-C7-N8-H18 44° | 0.80 |
| 3 | C1-O2-C3-O4 71°; O2-C3-O4-C5 -165°; C3-O4-C5-O6 -5°; O4-C5-C7-N8 156°; C5-C7-N8-H18 -61° | 1.00 |
| 4 | C1-O2-C3-O4 -70°; O2-C3-O4-C5 -170°; C3-O4-C5-O6 -2°; O4-C5-C7-N8 150°; C5-C7-N8-H18 59° | 1.37 |
| 5 | C1-O2-C3-O4 72°; O2-C3-O4-C5 -173°; C3-O4-C5-O6 -2°; O4-C5-C7-N8 -45°; C5-C7-N8-H18 178° | 1.72 |